Calculated reaction enthalpies from bond strengths (gas phase, 298.15 K, bond dissociation enthalpies in kJ/mol, ±1.8 kJ/mol)

C=C(OC)C1CO1 + N -> C=C(N)C1CO1 + CO; broken C-O in C=C(OC)C1CO1 421.2, N-H in N 448.6; formed C-N in C=C(N)C1CO1 434.9, O-H in CO 438.1; ΔH 869.8 - 873.0 = -3.2 kJ/mol

CC([SiH3])Br + S -> [SiH3]C(Br)CS + [H][H]; broken C-H in CC([SiH3])Br 411.9, S-H in S 380.5; formed C-S in [SiH3]C(Br)CS 300.0, H-H in [H][H] 435.4; ΔH 792.4 - 735.4 = 57.0 kJ/mol